# Calculated enthalpies of isomers (gas phase, 298.15 K)

## C11H12ClNO2 (±1 kJ/mol)

isomer: ΔH relative to the lowest isomer listed (kJ/mol)
COc1ccc([C@@H]2NC(=O)[C@@H]2CCl)cc1: 1.5
COc1ccc([C@@H]2NC(=O)[C@H]2CCl)cc1: 0.0

## C9H19N3 (±0.9 kJ/mol)

C[C@@]12CN[C@H](CN)[C@H]1CCCN2: 10.8
C[C@@]12CN[C@H](CN)[C@@H]1CCCN2: 4.8
C[C@@]12CN[C@@H](CN)[C@@H]1CCCN2: 0.0
C[C@@]12CN[C@@H](CN)[C@H]1CCCN2: 27.5

## C11H13NO4 (±3 kJ/mol)

CC(=O)Oc1cccc(NC(=O)CCO)c1: 38.2
Cc1ccc(COC(=O)OCC(N)=O)cc1: 12.1
COC(=O)C[C@@H](C(=O)O)c1ccc(N)cc1: 0.0
CC(=O)CCOCc1ccc([N+](=O)[O-])cc1: 393.9

## C16H19BO5 (±1.3 kJ/mol)

CC1(C)CC[C@@H](B(O)OC(=O)OC#Cc2ccccc2)[C@@H]1O: 7.7
CC1(C)CC[C@@H](B(O)OC(=O)OC#Cc2ccccc2)[C@H]1O: 0.0